Isomers, computed (gas phase, 298.15 K)

C8H5N3O3 (±0.6 kcal/mol)

isomer: relative enthalpy (kcal/mol)
- O=C(Oc1ncno1)c1ccncc1: 0.0
- N#Cc1ccc(C(N)=O)c([N+](=O)[O-])c1: 26.5

C9H7N3O2 (±0.6 kcal/mol)

- COC(=O)c1cncc2nccnc12: 0.0
- O=[N+]([O-])c1c[nH]c(-c2ccccc2)n1: 50.8
- O=[N+]([O-])c1nc(-c2ccccc2)c[nH]1: 53.3
- O=[N+]([O-])c1cc(-c2ccccc2)n[nH]1: 64.9

C6H12N2O2 (±0.2 kcal/mol)

- N[C@@H]1CCCC[C@H]1[N+](=O)[O-]: 0.0
- N[C@@H]1CCCC[C@@H]1[N+](=O)[O-]: 1.9

C12H17NO3 (±0.3 kcal/mol)

- COCC/N=C(\COc1ccccc1)OC: 0.0
- COCC/N=C(/COc1ccccc1)OC: 4.2